Distorted molecules, calculated positions (Å), displacements from the relaxed shape (Å), forces (meV/Å, ±9) and work on the way back, half of force times distance (meV). Atoms in the order of the SMILES, hydrogens last

## CC#CCSCS(C)(=O)=O

{"atoms": ["C", "C", "C", "C", "S", "C", "S", "C", "O", "O", "H", "H", "H", "H", "H", "H", "H", "H", "H", "H"],
 "positions": [[-2.383, 3.087, 0.943], [-2.143, 1.52, 0.776], [-1.822, 0.402, 0.575], [-1.529, -0.982, 0.505], [0.166, -1.381, 1.185], [1.262, -0.103, 0.274], [1.633, -0.611, -1.242], [2.555, -2.056, -0.948], [0.514, -0.951, -1.991], [2.423, 0.481, -1.624], [-3.005, 3.165, 1.958], [-3.332, 3.295, 0.305], [-1.736, 3.53, 0.798], [-1.426, -1.324, -0.541], [-2.273, -1.679, 0.999], [0.655, 0.728, 0.225], [2.122, -0.001, 0.986], [2.901, -2.398, -2.105], [3.517, -1.97, -0.46], [1.984, -2.858, -0.644]],
 "displacements": [[0.172, 0.145, 0.03], [0.027, -0.021, -0.001], [0.051, 0.024, -0.088], [-0.075, 0.023, 0.002], [0.0, -0.044, -0.086], [0.089, 0.034, -0.132], [-0.008, -0.019, 0.014], [-0.03, 0.013, 0.099], [0.065, -0.026, -0.007], [-0.088, 0.042, 0.115], [-0.045, 0.029, 0.053], [-0.019, 0.091, 0.127], [-0.039, -0.064, 0.037], [-0.024, -0.046, 0.008], [-0.138, 0.007, -0.014], [0.011, -0.085, -0.077], [0.033, -0.025, 0.014], [0.044, -0.017, -0.052], [0.041, -0.129, 0.008], [0.014, -0.037, -0.081]],
 "forces": [[-23954.0, -16925.0, 5141.0], [-542.0, 6101.0, 497.0], [-20.0, -1990.0, 168.0], [728.0, -2238.0, -840.0], [41.0, 607.0, 7.0], [-1227.0, -2588.0, 5312.0], [2150.0, -503.0, 244.0], [2815.0, -441.0, -4951.0], [-2491.0, -961.0, -1547.0], [2102.0, 1418.0, -1809.0], [2305.0, 236.0, -1610.0], [2114.0, -46.0, 291.0], [19524.0, 13669.0, -4037.0], [-371.0, 257.0, 355.0], [978.0, 1011.0, -267.0], [-976.0, 2152.0, -150.0], [-660.0, 123.0, -1104.0], [-973.0, 1029.0, 2823.0], [-211.0, 464.0, 468.0], [-1334.0, -1372.0, 1011.0]],
 "work": [[3210.0], [72.0], [32.0], [54.0], [14.0], [449.0], [2.0], [290.0], [63.0], [167.0], [91.0], [4.0], [893.0], [0.0], [62.0], [91.0], [20.0], [104.0], [32.0], [25.0]]}

Sum of the work: 5674 meV. Energy above the relaxed shape: 4797 meV

## C=C[C@@H](OC(=O)COC(C)=O)C(C)C

{"atoms": ["C", "C", "C", "O", "C", "O", "C", "O", "C", "C", "O", "C", "C", "C", "H", "H", "H", "H", "H", "H", "H", "H", "H", "H", "H", "H", "H", "H", "H", "H"],
 "positions": [[2.758, 0.61, 1.054], [2.519, -0.506, 0.27], [1.195, -1.046, 0.028], [0.352, -0.283, 0.941], [-0.671, -1.08, 1.657], [-0.691, -2.096, 1.991], [-1.559, -0.015, 2.334], [-1.506, 1.329, 1.804], [-2.016, 1.546, 0.452], [-1.724, 2.918, 0.198], [-2.433, 0.632, -0.136], [0.959, -1.246, -1.403], [0.752, 0.09, -1.938], [-0.364, -2.139, -1.66], [3.905, 0.862, 1.269], [2.075, 1.122, 1.55], [3.211, -0.966, -0.227], [1.175, -2.253, 0.416], [-2.634, -0.544, 2.065], [-1.595, -0.115, 3.349], [-2.211, 3.665, 0.891], [-0.891, 3.106, -0.017], [-2.139, 3.163, -0.895], [1.591, -1.876, -1.869], [-0.02, 0.724, -1.671], [0.564, -0.03, -3.139], [1.624, 0.77, -2.011], [-0.312, -3.019, -0.98], [-0.721, -2.232, -2.594], [-1.285, -1.425, -1.238]],
 "displacements": [[-0.042, 0.022, 0.004], [-0.043, -0.013, -0.043], [-0.029, 0.076, -0.058], [0.127, 0.053, 0.174], [-0.054, -0.1, 0.081], [-0.084, 0.062, 0.171], [0.062, 0.036, 0.109], [0.04, 0.034, 0.024], [0.002, 0.048, -0.078], [0.077, 0.004, 0.098], [0.094, 0.003, -0.008], [0.103, -0.021, -0.007], [-0.017, -0.052, 0.126], [0.076, -0.133, -0.076], [0.1, -0.107, 0.109], [0.074, 0.011, -0.005], [-0.17, 0.032, -0.039], [-0.037, -0.131, -0.106], [-0.024, -0.076, 0.012], [-0.179, -0.087, 0.058], [-0.012, 0.067, 0.045], [-0.162, 0.011, -0.038], [0.136, 0.086, -0.035], [-0.083, -0.086, -0.014], [0.04, 0.011, -0.026], [-0.022, -0.055, -0.008], [-0.06, 0.054, -0.078], [0.083, -0.04, 0.117], [-0.087, -0.073, 0.051], [-0.001, 0.029, -0.068]],
 "forces": [[5948.0, -3907.0, -2772.0], [-2592.0, 4814.0, 4107.0], [518.0, -4483.0, 4237.0], [-2011.0, -2744.0, -1715.0], [1697.0, 17341.0, -2505.0], [298.0, -14938.0, 3023.0], [-3891.0, -922.0, -5567.0], [-482.0, -729.0, 174.0], [2182.0, -1374.0, 5007.0], [-13856.0, 1161.0, -1295.0], [-1309.0, -1282.0, -2070.0], [-6240.0, 799.0, 569.0], [2012.0, 1167.0, -7091.0], [-1019.0, 3651.0, 6142.0], [-2719.0, -333.0, -697.0], [-3006.0, 2029.0, 2014.0], [4449.0, -2411.0, -2538.0], [277.0, 2964.0, -249.0], [2064.0, 1577.0, 409.0], [780.0, 533.0, 2731.0], [789.0, -1159.0, -596.0], [12847.0, 2393.0, -1777.0], [22.0, -507.0, 2213.0], [3357.0, -1175.0, -1163.0], [-1909.0, 441.0, 1353.0], [164.0, 262.0, 2460.0], [15.0, -659.0, 614.0], [-231.0, 303.0, -991.0], [-241.0, -960.0, -3526.0], [2087.0, -1852.0, -501.0]],
 "work": [[173.0], [64.0], [301.0], [350.0], [1014.0], [217.0], [441.0], [20.0], [226.0], [595.0], [55.0], [332.0], [494.0], [515.0], [156.0], [105.0], [367.0], [186.0], [82.0], [14.0], [57.0], [994.0], [59.0], [81.0], [53.0], [19.0], [42.0], [74.0], [44.0], [11.0]]}

Sum of the work: 7140 meV. Energy above the relaxed shape: 7152 meV